Calculated geometry (gas phase, Å, at the energy minimum)

C=C[C@@H](S)C[C@@H](C=C)[S@](C)=O, C8H14OS2:

25
C=C[C@@H](S)C[C@@H](C=C)[S@](C)=O C8H14OS2
C -2.614 1.691 1.993
C -1.307 1.950 2.033
C -0.242 1.206 1.289
S 0.936 0.497 2.496
C -0.778 0.156 0.321
C 0.297 -0.509 -0.545
C -0.160 -1.827 -1.079
C 0.509 -2.967 -0.913
S 0.652 0.598 -1.962
C 2.204 -0.162 -2.443
O 1.001 1.935 -1.414
H -3.308 2.280 2.576
H -3.031 0.901 1.385
H -0.943 2.751 2.665
H 0.372 1.916 0.733
H 0.023 -0.194 3.189
H -1.526 0.625 -0.326
H -1.290 -0.625 0.887
H 1.223 -0.621 0.022
H -1.105 -1.831 -1.614
H 0.130 -3.903 -1.297
H 1.449 -2.991 -0.376
H 2.037 -1.202 -2.712
H 2.571 0.398 -3.299
H 2.900 -0.072 -1.610

Rotational constants (GHz): 1.074, 0.523, 0.473

C=C[C@@H](S)C[C@H](C=C)[S@](C)=O, C8H14OS2:

25
C=C[C@@H](S)C[C@H](C=C)[S@](C)=O C8H14OS2
C -0.176 0.620 -3.915
C -0.170 1.286 -2.762
C 0.427 0.761 -1.496
S 1.875 1.760 -0.998
C -0.621 0.666 -0.388
C -0.099 0.014 0.891
C 0.300 -1.406 0.679
C 1.541 -1.861 0.855
S -1.461 0.143 2.109
C -0.626 -0.638 3.490
O -2.527 -0.791 1.668
H 0.277 -0.359 -3.999
H -0.629 1.037 -4.802
H -0.628 2.268 -2.701
H 0.853 -0.227 -1.681
H 1.201 2.905 -0.829
H -1.467 0.082 -0.760
H -0.996 1.668 -0.162
H 0.726 0.600 1.303
H -0.493 -2.075 0.362
H 1.787 -2.899 0.681
H 2.342 -1.202 1.167
H 0.254 -0.055 3.757
H -1.337 -0.642 4.312
H -0.353 -1.655 3.218

Rotational constants (GHz): 1.263, 0.451, 0.414

C=C[C@@H](S)C[C@@H](C=C)[N+](=O)[O-], C7H11NO2S:

22
C=C[C@@H](S)C[C@@H](C=C)[N+](=O)[O-] C7H11NO2S
C -0.814 3.294 -1.084
C 0.157 2.480 -0.675
C 0.129 1.001 -0.878
S 1.558 0.470 -1.891
C 0.203 0.261 0.457
C 0.055 -1.250 0.350
C 0.091 -1.917 1.689
C 0.976 -2.861 1.997
N -1.283 -1.559 -0.286
O -1.290 -2.308 -1.247
O -2.271 -1.042 0.216
H -1.688 2.911 -1.596
H -0.761 4.360 -0.917
H 1.032 2.874 -0.169
H -0.787 0.724 -1.401
H 1.272 1.236 -2.948
H 1.163 0.462 0.938
H -0.584 0.643 1.108
H 0.783 -1.688 -0.327
H -0.642 -1.576 2.410
H 1.704 -3.207 1.275
H 0.995 -3.308 2.979

Rotational constants (GHz): 1.277, 0.591, 0.546

C=C[C@@H](S)C[C@@H](C=C)c1ccc(C#N)cc1, C14H15NS:

31
C=C[C@@H](S)C[C@@H](C=C)c1ccc(C#N)cc1 C14H15NS
C -0.573 3.975 0.328
C -0.771 3.158 -0.706
C -0.906 1.678 -0.573
S -2.556 1.135 -1.155
C 0.149 0.951 -1.404
C 0.109 -0.581 -1.287
C 1.200 -1.187 -2.126
C 0.979 -1.944 -3.198
C 0.213 -1.022 0.156
C -0.833 -1.720 0.756
C -0.759 -2.113 2.086
C 0.376 -1.806 2.835
C 0.457 -2.200 4.211
N 0.524 -2.514 5.324
C 1.434 -1.109 2.246
C 1.346 -0.723 0.918
H -0.469 5.041 0.190
H -0.509 3.593 1.338
H -0.843 3.553 -1.714
H -0.806 1.392 0.475
H -3.255 1.986 -0.396
H 1.129 1.313 -1.081
H 0.038 1.226 -2.455
H -0.848 -0.935 -1.676
H 2.220 -0.969 -1.825
H 1.796 -2.348 -3.778
H -0.027 -2.179 -3.521
H -1.719 -1.947 0.179
H -1.575 -2.651 2.547
H 2.311 -0.875 2.832
H 2.169 -0.179 0.474

Rotational constants (GHz): 0.596, 0.291, 0.240

C=C[C@@H](S)C[C@@H](C=C)c1ccncc1, C12H15NS:

29
C=C[C@@H](S)C[C@@H](C=C)c1ccncc1 C12H15NS
C -3.762 0.126 -0.284
C -2.888 -0.860 -0.087
C -1.527 -0.653 0.492
S -1.355 -1.601 2.049
C -0.441 -1.122 -0.475
C 0.989 -0.889 0.021
C 2.036 -1.387 -0.940
C 1.817 -1.951 -2.127
C 1.215 0.576 0.326
C 1.294 1.045 1.633
C 1.461 2.408 1.857
N 1.553 3.316 0.883
C 1.481 2.857 -0.370
C 1.317 1.517 -0.696
H -3.524 1.147 -0.017
H -4.734 -0.064 -0.714
H -3.142 -1.881 -0.352
H -1.382 0.403 0.720
H -2.455 -1.109 2.630
H -0.588 -0.583 -1.414
H -0.585 -2.185 -0.682
H 1.123 -1.435 0.960
H 3.059 -1.251 -0.605
H 0.821 -2.110 -2.517
H 2.643 -2.276 -2.742
H 1.211 0.362 2.467
H 1.524 2.788 2.868
H 1.561 3.600 -1.152
H 1.278 1.212 -1.733

Rotational constants (GHz): 0.705, 0.447, 0.370

C=C[C@@H](S)C[C@H](C=C)c1ccncc1, C12H15NS:

29
C=C[C@@H](S)C[C@H](C=C)c1ccncc1 C12H15NS
C 0.071 1.030 -2.903
C -1.001 0.471 -2.341
C -1.509 0.836 -0.986
S -3.203 1.513 -1.097
C -1.589 -0.369 -0.049
C -0.218 -1.001 0.228
C -0.369 -2.183 1.145
C -0.078 -3.436 0.802
C 0.757 -0.005 0.815
C 0.456 0.739 1.955
C 1.399 1.626 2.456
N 2.603 1.823 1.910
C 2.885 1.107 0.820
C 2.008 0.196 0.243
H 0.639 1.791 -2.385
H 0.402 0.742 -3.890
H -1.567 -0.288 -2.871
H -0.867 1.598 -0.544
H -2.918 2.476 -1.980
H -2.052 -0.062 0.892
H -2.241 -1.128 -0.489
H 0.197 -1.354 -0.719
H -0.741 -1.971 2.142
H -0.207 -4.253 1.497
H 0.300 -3.674 -0.184
H -0.498 0.640 2.455
H 1.179 2.210 3.340
H 3.862 1.272 0.384
H 2.298 -0.349 -0.645

Rotational constants (GHz): 0.717, 0.425, 0.359